**Computed reaction energies (isolated molecules, 298.15 K, ±1.7 to 3 kJ/mol)**

reaction: type; reaction enthalpy (kJ/mol); ΔG (kJ/mol)
COCC(Br)COC -> COC=CCOC + Br (hydrogen bromide): reverse of the addition of hydrogen bromide to the C=C bond; 56; 13
COCC1CC=CCC1OC -> COC=CCOC + C=CC=C (1,3-butadiene): reverse of the Diels-Alder reaction with 1,3-butadiene; 161; 100
COC=CC(Cl)c1ccccc1 + Cl (hydrogen chloride) -> COC=CCc1ccccc1 + ClCl (chlorine): reverse of the chlorination of a saturated carbon; 123; 121
COC=CCc1ccc([N+](=O)[O-])cc1 + O (water) -> COC=CCc1ccccc1 + O[N+](=O)[O-] (nitric acid): reverse of the nitration of the aromatic ring with nitric acid; 131; 124
COCCN -> COC=CN + [H][H] (hydrogen): reverse of the hydrogenation of the C=C bond; 100; 62
COC(Br)C(N)Br -> COC=CN + BrBr (bromine): reverse of the addition of bromine to the C=C bond; 131; 82
COC(O)CO[N+](=O)[O-] -> COC=CO[N+](=O)[O-] + O (water): reverse of the addition of water to the C=C bond; 72; 23
COCCO[N+](=O)[O-] -> COC=CO[N+](=O)[O-] + [H][H] (hydrogen): reverse of the hydrogenation of the C=C bond; 118; 82
COC=COc1ccccc1[N+](=O)[O-] + O (water) -> COC=COc1ccccc1 + O[N+](=O)[O-] (nitric acid): reverse of the nitration of the aromatic ring with nitric acid; 104; 98
COC1CC=CCC1Oc1ccccc1 -> COC=COc1ccccc1 + C=CC=C (1,3-butadiene): reverse of the Diels-Alder reaction with 1,3-butadiene; 173; 111
COC(O)CS -> COC=CS + O (water): reverse of the addition of water to the C=C bond; 72; 25
COCC(O)S -> COC=CS + O (water): reverse of the addition of water to the C=C bond; 34; -12
COC1CC=CCC1c1ccc(C)cc1 -> COC=Cc1ccc(C)cc1 + C=CC=C (1,3-butadiene): reverse of the Diels-Alder reaction with 1,3-butadiene; 147; 85
COCC(Br)c1ccc(C)cc1 -> COC=Cc1ccc(C)cc1 + Br (hydrogen bromide): reverse of the addition of hydrogen bromide to the C=C bond; 45; 2
COC=Cc1ccc(F)c(Cl)c1 + Cl (hydrogen chloride) -> COC=Cc1ccc(F)cc1 + ClCl (chlorine): reverse of the chlorination of the aromatic ring; 113; 110
COC(Br)C(Br)c1ccc(F)cc1 -> COC=Cc1ccc(F)cc1 + BrBr (bromine): reverse of the addition of bromine to the C=C bond; 108; 60
COC(Cl)Cc1ccc([N+](=O)[O-])cc1 -> COC=Cc1ccc([N+](=O)[O-])cc1 + Cl (hydrogen chloride): reverse of the addition of hydrogen chloride to the C=C bond; 57; 12
COC(O)Cc1ccc([N+](=O)[O-])cc1 -> COC=Cc1ccc([N+](=O)[O-])cc1 + O (water): reverse of the addition of water to the C=C bond; 55; 8
ClCOC=Cc1ccco1 + Cl (hydrogen chloride) -> COC=Cc1ccco1 + ClCl (chlorine): reverse of the chlorination of a saturated carbon; 123; 121
COC(Br)Cc1ccco1 -> COC=Cc1ccco1 + Br (hydrogen bromide): reverse of the addition of hydrogen bromide to the C=C bond; 61; 18
COCC(Br)c1cccs1 -> COC=Cc1cccs1 + Br (hydrogen bromide): reverse of the addition of hydrogen bromide to the C=C bond; 38; -7
COCC(O)c1cccs1 -> COC=Cc1cccs1 + O (water): reverse of the addition of water to the C=C bond; 20; -28
COCCC(Br)Br -> COCC=CBr + Br (hydrogen bromide): reverse of the addition of hydrogen bromide to the C=C bond; 70; 23
C=CBr + CCOC -> COCC=CBr + C (methane): reverse of the exchange of groups with methane; -15; -9